# Effects of one substituent, computed (isolated molecules, 298.15 K, from a machine-learned potential, ±2 kJ/mol)

## Bond dissociation enthalpy

substituent,molecule,product,bond dissociation enthalpy (kJ/mol)
trifluoromethyl,CC(=O)Nc1cccc(C(F)(F)F)c1,CC(=O)[N]c1cccc(C(F)(F)F)c1 + [H],408
acetoxy,CC(=O)Nc1cccc(OC(C)=O)c1,CC(=O)[N]c1cccc(OC(C)=O)c1 + [H],404
mercapto,CC(=O)Nc1cccc(S)c1,CC(=O)[N]c1cccc(S)c1 + [H],405
isopropyl,CC(=O)Nc1cccc(C(C)C)c1,CC(=O)[N]c1cccc(C(C)C)c1 + [H],402
methylthio,CSc1cccc(NC(C)=O)c1,CSc1cccc([N]C(C)=O)c1 + [H],402

## Deprotonation enthalpy

substituent,molecule,product,deprotonation enthalpy (kJ/mol)
aminomethyl,CS(=O)(=O)CCCCCCN,CS(=O)(=O)[CH-]CCCCCN,1531
cyclopropyl,CS(=O)(=O)CCCCCC1CC1,CS(=O)(=O)[CH-]CCCCC1CC1,1539
cyano,CS(=O)(=O)CCCCCC#N,CS(=O)(=O)[CH-]CCCCC#N,1510
nitro,CS(=O)(=O)CCCCC[N+](=O)[O-],CS(=O)(=O)[CH-]CCCC[N+](=O)[O-],1504
hydroxy,CS(=O)(=O)CCCCCO,CS(=O)(=O)[CH-]CCCCO,1508

## Proton affinity

substituent,molecule,product,proton affinity (kJ/mol)
dimethylamino,CN(C)c1cccc(NCC(F)(F)F)c1,CN(C)c1cccc([NH2+]CC(F)(F)F)c1,904
carboxy,O=C(O)c1cccc(NCC(F)(F)F)c1,O=C(O)c1cccc([NH2+]CC(F)(F)F)c1,863
nitro,O=[N+]([O-])c1cccc(NCC(F)(F)F)c1,O=[N+]([O-])c1cccc([NH2+]CC(F)(F)F)c1,832
isopropyl,CC(C)c1cccc(NCC(F)(F)F)c1,CC(C)c1cccc([NH2+]CC(F)(F)F)c1,887
trifluoromethyl,FC(F)(F)CNc1cccc(C(F)(F)F)c1,FC(F)(F)C[NH2+]c1cccc(C(F)(F)F)c1,847